Computed conformers (isolated molecules, atoms numbered as in the SMILES, hydrogens last, ±0.4 kJ/mol):

**CSc1noc(C)n1**

conformer: shape | energy above the lowest (kJ/mol)
1: C1-S2-C3-N4 1° | 0.0
2: C1-S2-C3-N4 -179° | 6.1

**CSc1noc(N[C@H](c2ccco2)C(F)F)n1**

1: C1-S2-C3-N4 0°; O5-C6-N7-C8 -166°; C6-N7-C8-C9 -137°; N7-C8-C9-C10 8°; N7-C8-C14-F15 55° | 0.0
2: C1-S2-C3-N4 1°; O5-C6-N7-C8 -174°; C6-N7-C8-C9 -158°; N7-C8-C9-C10 -97°; N7-C8-C14-F15 -178° | 0.7
3: C1-S2-C3-N4 1°; O5-C6-N7-C8 166°; C6-N7-C8-C9 -78°; N7-C8-C9-C10 110°; N7-C8-C14-F15 -67° | 0.7
4: C1-S2-C3-N4 0°; O5-C6-N7-C8 166°; C6-N7-C8-C9 -117°; N7-C8-C9-C10 -106°; N7-C8-C14-F15 64° | 2.4
5: C1-S2-C3-N4 0°; O5-C6-N7-C8 164°; C6-N7-C8-C9 -88°; N7-C8-C9-C10 117°; N7-C8-C14-F15 -63° | 2.8

**CSc1nsc(C(=O)C(=O)c2cncnc2)n1**

1: C1-S2-C3-N4 0°; S5-C6-C7-O8 -10°; C6-C7-C9-O10 -63°; C7-C9-C11-C12 179° | 0.0
2: C1-S2-C3-N4 0°; S5-C6-C7-O8 -168°; C6-C7-C9-O10 -21°; C7-C9-C11-C12 -18° | 0.3
3: C1-S2-C3-N4 177°; S5-C6-C7-O8 9°; C6-C7-C9-O10 59°; C7-C9-C11-C12 -1° | 4.0
4: C1-S2-C3-N4 176°; S5-C6-C7-O8 10°; C6-C7-C9-O10 60°; C7-C9-C11-C12 4° | 4.0

**CSc1nscc1CN[C@H]1SC[C@H]2CCCCC[C@@H]2S1**

1: C1-S2-C3-N4 -1°; C6-C7-C8-N9 106°; C7-C8-N9-C10 -52°; C8-N9-C10-S11 170°; N9 on C10 axial; C14 on C13 equatorial; C18 on C19 equatorial | 0.0
2: C1-S2-C3-N4 0°; C6-C7-C8-N9 -103°; C7-C8-N9-C10 -171°; C8-N9-C10-S11 165°; N9 on C10 axial; C14 on C13 equatorial; C18 on C19 equatorial | 7.3
3: C1-S2-C3-N4 1°; C6-C7-C8-N9 -15°; C7-C8-N9-C10 -66°; C8-N9-C10-S11 159°; N9 on C10 axial; C14 on C13 equatorial; C18 on C19 equatorial | 9.2
4: C1-S2-C3-N4 3°; C6-C7-C8-N9 -41°; C7-C8-N9-C10 -98°; C8-N9-C10-S11 61°; N9 on C10 axial; C14 on C13 equatorial; C18 on C19 equatorial | 11.7
5: C1-S2-C3-N4 72°; C6-C7-C8-N9 -108°; C7-C8-N9-C10 108°; C8-N9-C10-S11 172°; N9 on C10 axial; C14 on C13 equatorial; C18 on C19 equatorial | 19.7